# Vibrations, computed (isolated molecules, harmonic)

## CN(C)[C@H](CO)Cc1ccc(N)cc1, C11H18N2O

Frequencies (harmonic, cm-1): 28, 43, 59, 79, 133, 166, 182, 228, 248, 261, 266, 296, 326, 342, 405, 412, 416, 438, 485, 521, 546, 558, 577, 637, 653, 727, 777, 804, 829, 836, 863, 870, 949, 969, 982, 1034, 1050, 1069, 1082, 1085, 1102, 1118, 1127, 1144, 1190, 1194, 1199, 1216, 1238, 1272, 1304, 1309, 1326, 1332, 1350, 1358, 1372, 1411, 1444, 1454, 1471, 1474, 1489, 1494, 1506, 1513, 1524, 1531, 1559, 1633, 1658, 1676, 2959, 2973, 2981, 3032, 3041, 3074, 3080, 3083, 3102, 3122, 3128, 3160, 3164, 3178, 3182, 3566, 3668, 3708
Zero-point energy: 176.4 kcal/mol
Entropy at 298.15 K (vibrations below 60 cm^-1 counted as 60): 501.0 J/(mol K)
Rotational constants (GHz): 1.473, 0.318, 0.302

## NC(O)(O)CS, C2H7NO2S

Frequencies (harmonic, cm-1): 127, 203, 246, 293, 336, 370, 424, 484, 517, 568, 603, 735, 816, 831, 852, 973, 1041, 1069, 1169, 1208, 1289, 1343, 1354, 1437, 1468, 1642, 2712, 3078, 3141, 3525, 3624, 3749, 3810
Zero-point energy: 64.4 kcal/mol
Entropy at 298.15 K (vibrations below 60 cm^-1 counted as 60): 344.8 J/(mol K)
Rotational constants (GHz): 5.156, 1.815, 1.798

## C=C/C=C(\C(=O)C(=O)OC)c1ccc(OC)cc1, C14H14O4

Frequencies (harmonic, cm-1): 29, 38, 44, 50, 80, 95, 112, 137, 152, 157, 173, 198, 226, 254, 268, 294, 317, 336, 339, 361, 423, 431, 474, 496, 542, 571, 615, 648, 666, 721, 748, 801, 823, 826, 832, 847, 929, 936, 945, 953, 959, 980, 1008, 1027, 1031, 1082, 1110, 1131, 1182, 1184, 1200, 1212, 1214, 1221, 1284, 1288, 1316, 1323, 1333, 1340, 1374, 1447, 1462, 1478, 1480, 1497, 1506, 1507, 1517, 1554, 1616, 1628, 1662, 1669, 1740, 1788, 3023, 3066, 3092, 3142, 3146, 3150, 3160, 3169, 3186, 3188, 3209, 3212, 3221, 3245
Zero-point energy: 157.9 kcal/mol
Entropy at 298.15 K (vibrations below 60 cm^-1 counted as 60): 574.3 J/(mol K)
Rotational constants (GHz): 0.542, 0.280, 0.202